Computed geometry and vibrations (gas phase, Å, at the energy minimum)

**N=C(CCCl)OCc1ccc(Cl)cc1, C10H11Cl2NO**

25
N=C(CCCl)OCc1ccc(Cl)cc1 C10H11Cl2NO
H -1.949 1.317 -0.993
Cl 2.655 -0.599 -0.131
C 2.737 1.183 -0.219
H -0.588 -1.720 3.404
H 3.789 1.450 -0.253
C 0.551 1.317 -1.440
C -1.598 -2.496 0.259
C -1.665 -1.213 -0.273
C -1.350 -0.103 0.506
C -0.888 -1.568 2.378
H 2.474 1.321 -2.350
N -0.089 0.676 -2.326
C 2.006 1.699 -1.443
H 2.289 1.562 0.693
H -1.785 1.993 0.647
H -1.838 -3.360 -0.342
C -1.206 -2.659 1.580
Cl -1.114 -4.254 2.248
H -0.719 0.563 2.447
O -0.041 1.757 -0.313
C -1.379 1.282 -0.068
C -0.965 -0.294 1.833
H -1.939 -1.070 -1.308
H 0.531 0.429 -3.089
H 2.081 2.789 -1.445

Frequencies (harmonic, cm-1): 16, 21, 38, 63, 106, 117, 177, 225, 241, 307, 331, 367, 396, 412, 422, 464, 533, 609, 642, 666, 671, 699, 740, 816, 832, 841, 846, 863, 927, 956, 967, 983, 1012, 1037, 1044, 1060, 1110, 1118, 1125, 1181, 1196, 1236, 1242, 1283, 1316, 1323, 1346, 1367, 1380, 1430, 1441, 1470, 1489, 1500, 1532, 1624, 1648, 1716, 3049, 3086, 3103, 3118, 3147, 3170, 3177, 3201, 3213, 3216, 3532
Zero-point energy: 5.302 eV
Entropy at 298.15 K (vibrations below 60 cm^-1 counted as 60): 491.2 J/(mol K)
Rotational constants (GHz): 0.878, 0.317, 0.272

**c1cnc2c(OCc3nnco3)cccc2c1, C12H9N3O2**

26
c1cnc2c(OCc3nnco3)cccc2c1 C12H9N3O2
C 0.768 2.345 0.548
C -0.056 -1.120 2.786
C -1.716 -1.748 -0.968
H 1.099 1.734 1.385
C 1.636 2.120 -0.638
N 2.056 2.985 -1.496
H -0.275 -3.241 3.152
H -2.328 -0.777 -2.762
C -0.964 -2.668 1.207
H 0.372 -0.920 3.761
C 2.773 1.045 -2.046
N 2.813 2.270 -2.434
N -0.198 -0.084 1.992
C -0.424 -2.440 2.443
H -1.608 1.484 -1.997
H -1.264 -3.661 0.899
O 2.056 0.856 -0.917
C -0.917 0.806 -0.121
H -2.021 -2.736 -1.285
C -1.141 -1.585 0.315
H 3.233 0.190 -2.504
O -0.604 2.084 0.256
C -1.481 0.622 -1.358
H 0.814 3.398 0.804
C -0.737 -0.300 0.760
C -1.886 -0.661 -1.783

Frequencies (harmonic, cm-1): 14, 26, 50, 109, 144, 171, 190, 267, 299, 349, 414, 455, 459, 476, 486, 554, 571, 604, 657, 664, 676, 704, 768, 802, 811, 820, 845, 861, 884, 919, 951, 967, 969, 987, 993, 1000, 1023, 1043, 1048, 1078, 1120, 1139, 1151, 1188, 1227, 1242, 1264, 1273, 1285, 1342, 1359, 1396, 1404, 1422, 1459, 1498, 1506, 1541, 1556, 1616, 1620, 1640, 1664, 3095, 3164, 3167, 3182, 3183, 3198, 3210, 3211, 3298
Zero-point energy: 5.314 eV
Entropy at 298.15 K (vibrations below 60 cm^-1 counted as 60): 470.9 J/(mol K)
Rotational constants (GHz): 0.873, 0.353, 0.321

**O=C(O)C/C=C\COO, C5H8O4**

17
O=C(O)C/C=C\COO C5H8O4
H -3.524 -0.673 -0.541
H 2.396 0.205 1.763
H -0.096 -1.628 1.156
O -1.443 -1.478 -0.178
O 0.469 -1.364 1.902
H -0.699 1.389 -0.086
C -0.677 0.697 -0.928
H -1.040 1.240 -1.800
C 1.534 0.533 1.183
C 0.701 0.157 -1.164
H 2.627 -0.317 -0.545
C -1.685 -0.375 -0.602
C 1.671 0.097 -0.251
O 0.346 0.075 1.806
H 1.460 1.621 1.263
H 0.901 -0.224 -2.157
O -2.941 0.045 -0.821

Frequencies (harmonic, cm-1): 29, 91, 134, 161, 216, 226, 322, 399, 456, 468, 538, 558, 619, 666, 728, 758, 857, 897, 909, 972, 992, 1026, 1035, 1122, 1178, 1230, 1276, 1289, 1311, 1390, 1414, 1435, 1465, 1465, 1482, 1712, 1799, 3039, 3066, 3093, 3114, 3164, 3186, 3635, 3765
Zero-point energy: 3.638 eV
Entropy at 298.15 K (vibrations below 60 cm^-1 counted as 60): 394.8 J/(mol K)
Rotational constants (GHz): 2.540, 1.212, 0.985

**COC(=O)C/C=C/N(C)C, C7H13NO2**

23
COC(=O)C/C=C/N(C)C C7H13NO2
H -0.265 -1.508 -5.142
C -0.638 -0.856 -2.016
H 0.447 -2.450 -3.802
C 1.703 1.443 2.733
H -1.156 -0.507 0.678
H -0.090 0.188 4.082
H 0.765 1.872 0.400
H -1.318 0.012 2.826
C -0.394 -1.838 -4.118
H -1.773 0.826 -1.521
C 0.195 1.103 0.911
H -0.068 1.165 -1.686
C -0.247 0.032 3.017
H 2.072 2.302 2.176
O -0.705 -1.955 -1.529
H 2.403 0.610 2.589
H -1.309 -2.414 -4.012
N 0.361 1.121 2.288
H 1.684 1.701 3.790
C -0.776 0.448 -1.271
C -0.601 0.289 0.204
H 0.172 -0.942 2.735
O -0.464 -0.644 -3.333

Frequencies (harmonic, cm-1): 22, 40, 78, 144, 160, 172, 196, 223, 241, 269, 295, 338, 388, 441, 455, 583, 614, 708, 802, 869, 916, 955, 970, 1033, 1084, 1112, 1125, 1133, 1176, 1186, 1190, 1219, 1240, 1263, 1326, 1352, 1379, 1411, 1448, 1462, 1474, 1480, 1493, 1496, 1499, 1509, 1516, 1528, 1719, 1799, 2974, 2979, 3018, 3065, 3084, 3087, 3096, 3129, 3133, 3146, 3149, 3178, 3206
Zero-point energy: 5.379 eV
Entropy at 298.15 K (vibrations below 60 cm^-1 counted as 60): 448.6 J/(mol K)
Rotational constants (GHz): 3.798, 0.470, 0.450

**C=CO[C@@H](/C=C\C(C)(C)C)C(C)=O, C11H18O2**

31
C=CO[C@@H](/C=C\C(C)(C)C)C(C)=O C11H18O2
C 0.402 3.702 0.591
C -1.992 -0.596 0.394
H -2.567 -1.736 -2.032
H -1.399 -0.146 1.187
H 0.333 4.753 0.823
C -0.041 -1.296 -1.118
C 0.709 -0.189 -1.132
H -3.066 -2.813 -0.722
H -2.896 -1.004 0.848
O 0.904 0.395 1.996
H -0.083 -2.254 1.451
H 3.103 2.124 0.873
H 3.329 0.627 -0.017
C 0.972 3.353 -0.563
C 1.447 0.803 0.994
C 0.620 1.040 -0.277
C -0.759 -2.732 0.742
H -1.613 -3.131 1.293
H 1.367 4.085 -1.252
O 1.156 2.102 -1.057
H -0.398 1.276 0.019
C -2.206 -2.427 -1.269
H 3.415 0.619 1.771
H -1.719 -3.264 -1.770
H -2.297 0.177 -0.313
H 0.282 -2.066 -1.814
H 1.545 -0.158 -1.821
C -1.241 -1.724 -0.308
C 2.925 1.048 0.903
H -0.238 -3.567 0.273
H 0.006 2.998 1.306

Frequencies (harmonic, cm-1): 30, 51, 75, 88, 127, 135, 138, 173, 222, 246, 249, 281, 291, 308, 336, 356, 373, 391, 419, 478, 511, 546, 599, 635, 667, 717, 745, 753, 834, 850, 904, 950, 958, 968, 969, 993, 1006, 1012, 1030, 1043, 1054, 1067, 1110, 1228, 1240, 1246, 1252, 1270, 1287, 1337, 1346, 1361, 1395, 1398, 1403, 1422, 1445, 1452, 1469, 1480, 1488, 1492, 1501, 1511, 1518, 1538, 1677, 1704, 1773, 3024, 3026, 3030, 3050, 3098, 3100, 3105, 3109, 3115, 3118, 3124, 3125, 3131, 3158, 3167, 3177, 3208, 3271
Zero-point energy: 7.319 eV
Entropy at 298.15 K (vibrations below 60 cm^-1 counted as 60): 509.5 J/(mol K)
Rotational constants (GHz): 1.324, 0.469, 0.437